Conformers of CP(C)[C@H]1CCCC[C@H](NS(=O)(=O)[C@@H]2CCCOC2)C1 (calculated, gas phase, atoms numbered as in the SMILES, hydrogens last, from a machine-learned potential, ±0.1 kcal/mol)

conformer: shape | energy above the lowest (kcal/mol)
1: C1-P2-C4-C5 165°; C8-C9-N10-S11 134°; C9-N10-S11-O12 -143°; N10-S11-C14-C15 -175°; S11 on C14 equatorial | 0.00
2: C1-P2-C4-C5 172°; C8-C9-N10-S11 83°; C9-N10-S11-O12 -20°; N10-S11-C14-C15 -174°; S11 on C14 equatorial | 0.91
3: C1-P2-C4-C5 53°; C8-C9-N10-S11 87°; C9-N10-S11-O12 -142°; N10-S11-C14-C15 62°; S11 on C14 equatorial | 1.30
4: C1-P2-C4-C5 52°; C8-C9-N10-S11 72°; C9-N10-S11-O12 13°; N10-S11-C14-C15 -61°; S11 on C14 equatorial | 1.46
5: C1-P2-C4-C5 -78°; C8-C9-N10-S11 88°; C9-N10-S11-O12 -155°; N10-S11-C14-C15 -175°; S11 on C14 equatorial | 1.96